**Calculated acidities of C#CCCC(=O)OC(=O)CC (isolated molecules, 298.15 K, from a machine-learned potential, ±2 kJ/mol)**

ion formed              atom  deprotonation enthalpy (kJ/mol)
C#CC[CH-]C(=O)OC(=O)CC  C     1461.9
C#CCCC(=O)OC(=O)[CH-]C  C     1468.9
[C-]#CCCC(=O)OC(=O)CC   C     1536.9